# (AlP)3 clusters (±0.5 kcal/mol), calculated

| isomer | shape | neighbours per atom | relative energy (kcal/mol) |
| --- | --- | --- | --- |
| A | compact | 3.7 | 0 |
| B | flat | 2.0 | 2 |
| C | compact | 3.0 | 6 |
| D | compact | 2.7 | 9 |
| E | round | 3.3 | 11 |
| F | compact | 3.3 | 12 |
| G | long | 3.3 | 16 |

Isomer A (Å):
Al 0.632 -0.906 -2.302
Al -2.892 -3.309 -1.142
P -0.353 -0.529 0.199
Al -2.243 -1.737 0.985
P -1.767 -0.957 -1.438
P -0.425 -2.555 -0.668

Neighbours:
Al: 2 with 3 P, 1 with 2 P
P: 2 with 3 Al and 2 P, 1 with 2 Al and 2 P

Isomer B (Å):
atom,x,y,z
Al,0.125,0.326,0.985
P,0.063,-1.363,2.407
Al,-0.067,0.404,3.725
P,0.142,2.356,0.116
Al,-0.028,2.742,2.284
P,-0.183,2.479,4.471

Neighbours:
Al: 3 with 2 P
P: 3 with 2 Al

Isomer C (Å):
atom,x,y,z
Al,1.227,0.585,2.640
P,0.073,-1.294,1.754
P,0.863,1.786,0.622
P,1.317,-0.336,0.196
Al,-0.429,-0.538,-1.569
Al,-1.089,0.506,0.809

Neighbours:
Al: 2 with 3 P, 1 with 1 P
P: 2 with 2 Al and 1 P, 1 with 3 Al and 2 P


# (CdTe)2 clusters (±0.05 eV)

| isomer | shape | neighbours per atom | relative energy (eV) |
| --- | --- | --- | --- |
| A | flat | 2.0 | 0.0 |
| B | flat | 1.5 | 0.7 |
| C | flat | 1.5 | 0.9 |
| D | flat | 2.5 | 1.2 |
| E | flat | 2.0 | 1.4 |
| F | flat | 2.0 | 1.4 |
| G | flat | 1.5 | 1.6 |
| H | flat | 1.5 | 1.6 |

Isomer A (Å):
4
Cd2Te2
Te     -0.157      1.513     -2.459
Te      0.928     -1.462      0.907
Cd     -0.988     -0.134     -0.474
Cd      1.758      0.183     -1.079

Neighbours:
Cd: 2 with 2 Te
Te: 2 with 2 Cd

Isomer B (Å):
4
Cd2Te2
Te     -0.087     -0.934     -0.195
Cd     -1.816      2.474     -0.868
Te      0.675      1.371     -1.390
Cd     -2.585      0.153      0.338

Neighbours:
Cd: 2 with 1 Te
Te: 2 with 1 Cd and 1 Te

Isomer C (Å):
4
Cd2Te2
Cd     -0.671     -1.275     -0.107
Te      1.861     -1.638      0.423
Cd      2.219      0.768     -0.829
Te     -3.217     -0.936     -0.629

Neighbours:
Cd: 1 with 2 Te, 1 with 1 Te
Te: 1 with 2 Cd, 1 with 1 Cd


# (InP)5 clusters (from a machine-learned potential, ±0.05 eV)

isomer	shape	neighbours per atom	relative energy (eV)
A	round	3.6	0.0
B	compact	3.6	0.1
C	compact	3.0	0.2
D	compact	3.8	0.2
E	compact	3.2	0.3

Isomer A (Å):
P (1.06, -0.84, -1.28); P (2.43, 0.03, 1.45); In (3.02, 2.63, 1.34); In (0.22, -2.04, 1.37); In (0.86, 1.28, -2.88); In (3.29, -2.19, -0.12); P (-0.62, 0.14, -0.21); In (0.44, 2.72, -0.24); P (2.81, 0.48, -0.73); P (0.35, 0.75, 1.73)

Neighbours:
In: 3 with 2 P, 1 with 4 P, 1 with 3 P
P: 3 with 3 In and 2 P, 2 with 2 In and 2 P

Isomer B (Å):
atom,x,y,z
P,-0.460,1.207,-0.319
In,-3.095,1.537,-1.067
P,-0.965,-0.362,-1.835
In,1.664,-0.433,-1.348
In,0.761,0.431,2.160
P,-0.607,-2.230,-0.706
In,-3.335,-1.804,-0.330
In,1.559,-2.561,1.134
P,-1.160,-1.709,1.414
P,-1.772,0.412,1.313

Neighbours:
In: 3 with 3 P, 2 with 2 P
P: 3 with 3 In and 2 P, 2 with 2 In and 2 P

Isomer C (Å):
10
In5P5
P      -0.993      0.031     -0.031
In      2.821      2.160      1.958
P       2.245     -0.224      0.593
P       1.447     -2.306      0.762
In      1.030      1.857     -0.992
In     -1.050     -1.740      2.500
In      1.967     -0.961      3.276
In      1.032     -1.171     -2.062
P      -0.571     -2.132     -0.121
P       0.448      0.754      1.518

Neighbours:
In: 2 with 3 P, 2 with 1 P, 1 with 2 P
P: 2 with 1 In and 2 P, 2 with 3 In and 2 P, 1 with 2 In and 2 P


# (KF)4 clusters (from a machine-learned potential, ±0.5 kcal/mol)

| isomer | shape | neighbours per atom | relative energy (kcal/mol) |
| --- | --- | --- | --- |
| A | round | 3.0 | 0 |
| B | flat | 2.5 | 20 |
| C | long | 2.5 | 20 |
| D | long | 2.8 | 24 |

Isomer A (Å):
F (0.51, -0.07, 0.63); K (-0.56, -0.82, -1.46); K (1.51, 1.90, -0.44); K (-1.49, 1.18, 1.35); K (-1.66, 2.54, -1.94); F (-2.51, 0.53, -0.80); F (0.34, 1.22, -2.50); F (-0.54, 3.12, 0.17)

Neighbours:
F: 4 with 3 K
K: 4 with 3 F

Isomer B (Å):
K -0.021 0.123 0.316
F -0.020 0.113 2.706
K -0.030 -0.018 5.178
F 0.004 0.212 7.587
F -0.019 2.443 0.339
K -0.013 2.673 2.748
F -0.014 2.542 5.220
K 0.016 2.532 7.610

Neighbours:
F: 2 with 3 K, 2 with 2 K
K: 2 with 2 F, 2 with 3 F

Isomer C (Å):
atom,x,y,z
F,-2.998,-1.454,-0.610
K,-2.858,-1.337,1.707
K,0.561,1.511,1.447
K,-1.966,0.685,-1.023
K,2.401,-0.156,-1.036
F,-1.795,0.797,1.512
F,0.439,1.210,-1.077
F,2.506,0.099,1.271

Neighbours:
F: 2 with 2 K, 2 with 3 K
K: 2 with 2 F, 2 with 3 F